Reaction enthalpies from bond strengths, computed (isolated molecules, 298.15 K, bond dissociation enthalpies in kcal/mol, ±0.5 kcal/mol):

CP(C)CC(=O)C(=O)O + hydrogen fluoride (F) → O=C(O)C(=O)F + CP(C)C
Broken: C-C in CP(C)CC(=O)C(=O)O 85.1, F-H in hydrogen fluoride (F) 136.3
Formed: C-F in O=C(O)C(=O)F 116.7, C-H in CP(C)C 97.4
ΔH = 221.4 - 214.1 = 7.3 kcal/mol

N#CCC(=O)C(=O)O + ammonia (N) → N#CN + pyruvic acid (CC(=O)C(=O)O)
Broken: C-C in N#CCC(=O)C(=O)O 108.2, N-H in ammonia (N) 107.2
Formed: C-N in N#CN 116.9, C-H in pyruvic acid (CC(=O)C(=O)O) 95.0
ΔH = 215.4 - 211.9 = 3.5 kcal/mol

N#CCCC(=O)C(=O)O + hydrogen peroxide (OO) → water (O) + N#CC(O)CC(=O)C(=O)O
Broken: H-C in N#CCCC(=O)C(=O)O 93.5, O-O in hydrogen peroxide (OO) 50.1
Formed: H-O in water (O) 118.6, C-O in N#CC(O)CC(=O)C(=O)O 84.5
ΔH = 143.6 - 203.1 = -59.5 kcal/mol